**Bond dissociation enthalpy by substituent, calculated (gas phase, 298.15 K, machine-learned potential, ±0.5 kcal/mol)**

substituent: molecule; product; bond dissociation enthalpy (kcal/mol)
- tert-butyl: Cc1ccc2ccc(C(C)(C)C)cc2n1; Cc1[c]cc2ccc(C(C)(C)C)cc2n1 + [H]; 111.9
- ethyl: CCc1ccc2ccc(C)nc2c1; CCc1ccc2c[c]c(C)nc2c1 + [H]; 112.7
- methoxycarbonyl: COC(=O)c1ccc2ccc(C)nc2c1; COC(=O)c1ccc2c[c]c(C)nc2c1 + [H]; 112.7
- cyclopropyl: Cc1ccc2ccc(C3CC3)cc2n1; Cc1[c]cc2ccc(C3CC3)cc2n1 + [H]; 112.7
- carboxy: Cc1ccc2ccc(C(=O)O)cc2n1; Cc1[c]cc2ccc(C(=O)O)cc2n1 + [H]; 112.7
- hydroxymethyl: Cc1ccc2ccc(CO)cc2n1; Cc1[c]cc2ccc(CO)cc2n1 + [H]; 112.7
- carbamoyl: Cc1ccc2ccc(C(N)=O)cc2n1; Cc1[c]cc2ccc(C(N)=O)cc2n1 + [H]; 112.8
- methylthio: CSc1ccc2ccc(C)nc2c1; CSc1ccc2c[c]c(C)nc2c1 + [H]; 112.8
- trifluoromethyl: Cc1ccc2ccc(C(F)(F)F)cc2n1; Cc1[c]cc2ccc(C(F)(F)F)cc2n1 + [H]; 112.8
- bromo: Cc1ccc2ccc(Br)cc2n1; Cc1[c]cc2ccc(Br)cc2n1 + [H]; 112.9
- chloro: Cc1ccc2ccc(Cl)cc2n1; Cc1[c]cc2ccc(Cl)cc2n1 + [H]; 112.9
- cyano: Cc1ccc2ccc(C#N)cc2n1; Cc1[c]cc2ccc(C#N)cc2n1 + [H]; 112.9

- methylthio: CSCC(=O)CS(C)(=O)=O; CS[CH]C(=O)CS(C)(=O)=O + [H]; 83.6
- cyclopropyl: CS(=O)(=O)CC(=O)CC1CC1; CS(=O)(=O)CC(=O)[CH]C1CC1 + [H]; 87.3
- trifluoromethoxy: CS(=O)(=O)CC(=O)COC(F)(F)F; CS(=O)(=O)CC(=O)[CH]OC(F)(F)F + [H]; 89.5
- methyl: CCC(=O)CS(C)(=O)=O; C[CH]C(=O)CS(C)(=O)=O + [H]; 90.9
- formyl: CS(=O)(=O)CC(=O)CC=O; CS(=O)(=O)CC(=O)[CH]C=O + [H]; 91.5
- bromo: CS(=O)(=O)CC(=O)CBr; CS(=O)(=O)CC(=O)[CH]Br + [H]; 91.7
- tert-butyl: CC(C)(C)CC(=O)CS(C)(=O)=O; CC(C)(C)[CH]C(=O)CS(C)(=O)=O + [H]; 91.9
- acetyl: CC(=O)CC(=O)CS(C)(=O)=O; CC(=O)[CH]C(=O)CS(C)(=O)=O + [H]; 92.3
- carbamoyl: CS(=O)(=O)CC(=O)CC(N)=O; CS(=O)(=O)CC(=O)[CH]C(N)=O + [H]; 92.5
- hydroxymethyl: CS(=O)(=O)CC(=O)CCO; CS(=O)(=O)CC(=O)[CH]CO + [H]; 93.1
- carboxy: CS(=O)(=O)CC(=O)CC(=O)O; CS(=O)(=O)CC(=O)[CH]C(=O)O + [H]; 93.6
- methylsulfonyl: CS(=O)(=O)CC(=O)CS(C)(=O)=O; CS(=O)(=O)[CH]C(=O)CS(C)(=O)=O + [H]; 97.8

- acetyl: COC1CCN(C(C)=O)C(=O)C1; COC1[CH]C(=O)N(C(C)=O)CC1 + [H]; 94.3
- carbamoyl: COC1CCN(C(N)=O)C(=O)C1; COC1[CH]C(=O)N(C(N)=O)CC1 + [H]; 94.3
- phenyl: COC1CCN(c2ccccc2)C(=O)C1; COC1[CH]C(=O)N(c2ccccc2)CC1 + [H]; 94.7
- carboxy: COC1CCN(C(=O)O)C(=O)C1; COC1[CH]C(=O)N(C(=O)O)CC1 + [H]; 94.8
- ethyl: CCN1CCC(OC)CC1=O; CCN1CCC(OC)[CH]C1=O + [H]; 95.5
- hydroxy: COC1CCN(O)C(=O)C1; COC1[CH]C(=O)N(O)CC1 + [H]; 95.5
- methylthio: COC1CCN(SC)C(=O)C1; COC1[CH]C(=O)N(SC)CC1 + [H]; 95.7
- dimethylamino: COC1CCN(N(C)C)C(=O)C1; COC1[CH]C(=O)N(N(C)C)CC1 + [H]; 95.8
- acetoxy: COC1CCN(OC(C)=O)C(=O)C1; COC1[CH]C(=O)N(OC(C)=O)CC1 + [H]; 96.0
- methyl: COC1CCN(C)C(=O)C1; COC1[CH]C(=O)N(C)CC1 + [H]; 96.0
- methoxy: COC1CCN(OC)C(=O)C1; COC1[CH]C(=O)N(OC)CC1 + [H]; 96.1
- fluoro: COC1CCN(F)C(=O)C1; COC1[CH]C(=O)N(F)CC1 + [H]; 96.9